Distorted molecules, calculated positions (Å) and forces (kcal/mol/Å, ±0.2). Atoms in the order of the SMILES, hydrogens last

C[C@@H]1O[C@H]1F

Energy above the relaxed shape: 23.5 kcal/mol

10
positions, forces
C -1.032 0.760 -0.151 0.6 -0.3 0.0
C -0.044 -0.169 0.478 -3.8 1.1 -5.4
O 1.317 0.337 0.619 3.2 -6.0 -6.7
C 1.089 -0.723 -0.239 20.5 15.8 -85.7
F 1.608 -1.908 0.160 -1.1 7.6 -6.8
H -0.611 1.220 -1.042 0.3 -0.3 0.0
H -1.307 1.549 0.546 -0.1 0.0 0.4
H -1.934 0.216 -0.427 -0.2 -0.2 0.1
H -0.366 -0.726 1.350 -0.4 -0.6 0.4
H 1.338 -0.506 -1.607 -19.1 -17.2 103.6

C=C[C@@H](OC/C=C/CN)c1ccc(F)cc1

Energy above the relaxed shape: 41.6 kcal/mol

32
positions, forces
C -4.042 -0.329 -0.855 -77.3 -24.5 -6.3
C -2.983 0.377 -1.072 56.2 26.7 26.0
C -1.782 0.419 -0.122 -1.2 -143.7 -72.1
O -1.977 -0.632 0.861 10.2 48.0 4.4
C -1.285 -0.283 2.055 2.3 9.7 44.6
C 0.304 -0.453 2.026 -149.2 10.0 1.5
C 1.027 0.572 2.283 80.7 28.5 -6.3
C 2.529 0.462 2.130 -8.3 -35.8 -32.9
N 2.976 1.321 1.046 22.8 22.9 5.3
C -0.518 -0.021 -0.940 -31.3 29.8 9.8
C 0.346 0.940 -1.436 3.6 10.1 1.7
C 1.436 0.691 -2.192 -4.3 -126.6 -13.4
C 1.655 -0.736 -2.502 -2.6 85.3 21.1
F 2.704 -1.043 -3.241 15.0 -7.3 -11.9
C 0.846 -1.691 -2.004 -8.9 -36.5 -22.1
C -0.293 -1.310 -1.279 -18.0 -78.9 19.2
H -4.195 -0.928 0.036 5.6 0.2 -4.6
H -4.913 -0.253 -1.557 22.5 -4.9 15.6
H -2.900 1.027 -1.904 1.6 10.0 -18.6
H -1.634 1.340 0.233 11.2 80.0 44.6
H -1.497 0.810 2.383 3.8 -35.9 -15.4
H -1.794 -0.938 2.836 23.6 15.6 -18.3
H 0.492 -1.422 1.765 36.8 -49.6 -13.5
H 0.682 1.582 2.462 -8.8 -3.3 2.2
H 2.972 0.752 3.044 18.9 13.5 19.9
H 2.869 -0.603 1.925 -18.0 19.6 12.1
H 2.681 1.076 0.109 -6.2 -10.2 8.1
H 3.996 1.353 1.039 -10.4 1.9 -1.7
H 0.192 1.940 -1.208 -12.8 41.7 14.0
H 2.133 1.326 -2.589 29.5 45.0 -15.9
H 1.057 -2.722 -2.374 -10.0 18.4 18.0
H -0.966 -2.168 -0.899 22.8 39.9 -14.8

C=C/C=C(/C(=O)CC(=O)O)c1ccccc1

Energy above the relaxed shape: 6.7 kcal/mol

28
positions, forces
C -1.532 -3.327 2.083 0.1 -0.7 -0.9
C -1.045 -2.151 1.662 0.1 0.1 0.9
C -0.472 -1.990 0.344 -0.2 -0.6 -0.5
C 0.012 -0.835 -0.162 3.6 -1.5 -0.8
C 0.563 -0.873 -1.544 0.1 -1.4 0.0
O 0.754 -1.938 -2.118 0.1 0.9 -0.1
C 0.881 0.448 -2.206 -0.4 -0.3 -0.1
C 1.044 0.483 -3.722 0.5 -0.4 0.4
O 0.997 1.528 -4.310 -0.1 0.6 -0.5
O 1.275 -0.672 -4.342 -0.1 0.1 -0.1
C -0.024 0.450 0.578 -38.1 1.1 -3.3
C 1.157 1.037 1.039 -6.7 2.0 0.5
C 1.124 2.246 1.724 0.1 0.1 0.1
C -0.091 2.884 1.953 -0.7 -6.4 -3.7
C -1.271 2.307 1.500 -19.1 -29.4 -18.6
C -1.312 1.060 0.790 136.3 68.1 53.2
H -1.517 -4.198 1.439 -0.1 0.5 0.4
H -1.951 -3.443 3.070 0.0 0.1 0.2
H -1.066 -1.289 2.317 0.0 -0.2 -0.2
H -0.421 -2.870 -0.289 -0.1 0.4 0.2
H 1.824 0.805 -1.781 0.1 0.2 0.0
H 0.144 1.201 -1.933 0.1 -0.1 0.1
H 1.194 -1.392 -3.683 -0.1 -0.3 0.1
H 2.102 0.537 0.869 -1.2 -0.3 -0.3
H 2.044 2.687 2.080 0.0 0.1 0.0
H -0.116 3.826 2.481 -1.0 0.0 -0.1
H -2.218 2.799 1.676 0.3 3.4 1.9
H -2.156 0.647 0.460 -73.5 -36.0 -28.7

C#CC/C=C\C=C/C(=C)C

Energy above the relaxed shape: 9.0 kcal/mol

22
positions, forces
C -4.482 2.016 -0.516 0.7 0.3 0.2
C -3.291 2.175 -0.427 -1.7 0.0 -0.3
C -1.843 2.350 -0.300 0.1 0.5 0.4
C -1.267 1.439 0.749 -0.1 1.1 -3.0
C -0.338 0.485 0.568 -41.6 76.9 -122.8
C 0.267 0.136 -0.705 -1.2 1.6 -2.1
C 1.231 -0.771 -0.981 -0.3 0.3 -0.3
C 1.998 -1.669 -0.120 0.6 -0.4 -0.8
C 2.889 -2.488 -0.706 -0.2 0.3 0.4
C 1.827 -1.693 1.371 -0.8 0.7 0.4
H -5.532 1.880 -0.600 0.5 0.0 0.1
H -1.377 2.192 -1.271 0.1 -0.3 0.2
H -1.641 3.388 -0.023 -0.2 -0.3 0.0
H -1.661 1.585 1.746 0.0 -0.2 0.5
H -0.075 0.000 1.340 44.5 -80.7 127.1
H -0.118 0.665 -1.567 0.5 -0.3 -0.2
H 1.498 -0.858 -2.029 0.0 -0.1 0.5
H 3.031 -2.486 -1.778 -0.1 0.0 -0.1
H 3.489 -3.172 -0.123 0.2 -0.1 0.1
H 2.004 -0.709 1.806 -0.2 0.1 -0.1
H 0.820 -2.004 1.649 -0.3 0.3 -0.1
H 2.532 -2.394 1.814 -0.4 0.2 0.1